Geometry (calculated, gas phase, Å, at the energy minimum)

Nc1ccc([P@@H]C[N+](=O)[O-])cc1, C7H9N2O2P:

21
Nc1ccc([P@@H]C[N+](=O)[O-])cc1
N 3.5372 -0.6538 -0.7037
C 2.1913 -0.3120 -0.6644
C 1.2912 -0.8624 -1.5805
C -0.0383 -0.4720 -1.5750
C -0.5137 0.4645 -0.6525
P -2.2708 0.8969 -0.6837
C -2.9232 -0.1163 0.7337
N -2.0601 -0.0514 1.9419
O -1.3775 -1.0299 2.1993
O -2.0572 0.9959 2.5745
C 0.3956 1.0163 0.2570
C 1.7278 0.6395 0.2489
H 3.7361 -1.5538 -1.1055
H 4.0378 -0.5044 0.1555
H 1.6407 -1.5879 -2.3035
H -0.7176 -0.8989 -2.3018
H -2.1924 2.0975 0.0499
H -2.9832 -1.1616 0.4498
H -3.8979 0.2726 1.0176
H 0.0569 1.7418 0.9850
H 2.4172 1.0793 0.9577

Rotational constants (GHz): 1.496, 0.526, 0.454

O=C(O)CC[P@@H]Cl, C3H6ClO2P:

13
O=C(O)CC[P@@H]Cl
O 0.9844 0.1069 1.7061
C -0.1121 0.3850 1.2946
O -0.9159 1.2736 1.9088
C -0.7699 -0.2031 0.0768
C 0.1777 -1.0768 -0.7258
P 1.4758 -0.2198 -1.7085
Cl 0.2735 0.9854 -2.8885
H -0.4328 1.5902 2.6825
H -1.1771 0.6094 -0.5253
H -1.6278 -0.7789 0.4307
H 0.7213 -1.7539 -0.0630
H -0.3795 -1.6921 -1.4325
H 1.7824 0.7742 -0.7558

Rotational constants (GHz): 3.183, 0.943, 0.848

O=C(O)C[P@@H]CF, C3H6FO2P:

13
O=C(O)C[P@@H]CF
O 0.9074 -1.7015 -0.1968
C 0.2172 -1.1482 -1.0149
O 0.1525 -1.5466 -2.2987
C -0.6351 0.0567 -0.7485
P -1.0775 0.1673 1.0454
C 0.4942 0.8678 1.6993
F 0.9626 1.9484 0.9551
H 0.7500 -2.3015 -2.3788
H -0.0752 0.9381 -1.0639
H -1.5403 0.0093 -1.3510
H -1.7450 1.4071 0.9434
H 1.2589 0.0940 1.6885
H 0.3303 1.2091 2.7210

Rotational constants (GHz): 3.653, 1.268, 1.176